Reaction enthalpies from bond strengths (computed, gas phase, 298.15 K, bond dissociation enthalpies in kJ/mol, machine-learned potential, ±2 kJ/mol)

O=C(OCF)c1ccccc1 + bromine (BrBr) -> hydrogen bromide (Br) + O=C(OCF)c1cccc(Br)c1: ΔH -41.0 kJ/mol
  broken: H-C in O=C(OCF)c1ccccc1 473.3, Br-Br in bromine (BrBr) 192.5
  formed: H-Br in hydrogen bromide (Br) 364.7, C-Br in O=C(OCF)c1cccc(Br)c1 342.1

O=C(OCO)c1cccc(-c2ccccc2)c1 + water (O) -> hydrogen peroxide (OO) + COC(=O)c1cccc(-c2ccccc2)c1: ΔH 292.5 kJ/mol
  broken: O-C in O=C(OCO)c1cccc(-c2ccccc2)c1 420.4, O-H in water (O) 496.4
  formed: O-O in hydrogen peroxide (OO) 209.5, C-H in COC(=O)c1cccc(-c2ccccc2)c1 414.8

O=C(OCO)c1cccc(Br)c1 + hydrogen fluoride (F) -> OCF + O=C(O)c1cccc(Br)c1: ΔH 13.9 kJ/mol
  broken: C-O in O=C(OCO)c1cccc(Br)c1 391.8, F-H in hydrogen fluoride (F) 570.3
  formed: C-F in OCF 487.8, O-H in O=C(O)c1cccc(Br)c1 460.4